**Reaction enthalpies from bond strengths, calculated (gas phase, 298.15 K, bond dissociation enthalpies in kJ/mol, ±2 kJ/mol)**

CC(=O)CC(=O)Cl + BrBr (bromine) → CC(=O)Br + O=C(Cl)CBr
Broken: C-C in CC(=O)CC(=O)Cl 319, Br-Br in BrBr (bromine) 192
Formed: C-Br in CC(=O)Br 290, C-Br in O=C(Cl)CBr 255
ΔH = 511 - 545 = -34 kJ/mol

CC(=O)CC(=O)N(C)C + [H][H] (hydrogen) → C (methane) + CN(C)C(=O)CC=O
Broken: C-C in CC(=O)CC(=O)N(C)C 360, H-H in [H][H] (hydrogen) 435
Formed: C-H in C (methane) 438, C-H in CN(C)C(=O)CC=O 375
ΔH = 795 - 813 = -18 kJ/mol

CC(=O)CC(=O)Oc1ccccc1 + CCl (chloromethane) → C (methane) + CC(=O)CC(=O)Oc1ccc(Cl)cc1
Broken: H-C in CC(=O)CC(=O)Oc1ccccc1 474, C-Cl in CCl (chloromethane) 350
Formed: H-C in C (methane) 438, C-Cl in CC(=O)CC(=O)Oc1ccc(Cl)cc1 406
ΔH = 824 - 844 = -20 kJ/mol

CC(=O)CC(=O)[N+](=O)[O-] + Cl (hydrogen chloride) → O=C(CCl)[N+](=O)[O-] + CC=O (acetaldehyde)
Broken: C-C in CC(=O)CC(=O)[N+](=O)[O-] 319, Cl-H in Cl (hydrogen chloride) 431
Formed: C-Cl in O=C(CCl)[N+](=O)[O-] 304, C-H in CC=O (acetaldehyde) 373
ΔH = 750 - 677 = 73 kJ/mol